Calculated effects of one substituent (gas phase, 298.15 K, ±0.02 eV):

**Bond dissociation enthalpy**

| substituent | molecule | product | bond dissociation enthalpy (eV) |
| --- | --- | --- | --- |
| mercapto | CS(=O)(=O)c1ccc(S)cn1 | CS(=O)(=O)c1[c]cc(S)cn1 + [H] | 5.024 |
| phenyl | CS(=O)(=O)c1ccc(-c2ccccc2)cn1 | CS(=O)(=O)c1[c]cc(-c2ccccc2)cn1 + [H] | 5.016 |
| fluoro | CS(=O)(=O)c1ccc(F)cn1 | CS(=O)(=O)c1[c]cc(F)cn1 + [H] | 5.026 |
| hydroxymethyl | CS(=O)(=O)c1ccc(CO)cn1 | CS(=O)(=O)c1[c]cc(CO)cn1 + [H] | 5.017 |
| vinyl | C=Cc1ccc(S(C)(=O)=O)nc1 | C=Cc1c[c]c(S(C)(=O)=O)nc1 + [H] | 5.018 |
| bromo | CS(=O)(=O)c1ccc(Br)cn1 | CS(=O)(=O)c1[c]cc(Br)cn1 + [H] | 5.023 |
| nitro | CS(=O)(=O)c1ccc([N+](=O)[O-])cn1 | CS(=O)(=O)c1[c]cc([N+](=O)[O-])cn1 + [H] | 5.054 |
| cyclopropyl | CS(=O)(=O)c1ccc(C2CC2)cn1 | CS(=O)(=O)c1[c]cc(C2CC2)cn1 + [H] | 5.012 |
| carbamoyl | CS(=O)(=O)c1ccc(C(N)=O)cn1 | CS(=O)(=O)c1[c]cc(C(N)=O)cn1 + [H] | 5.034 |
| methylsulfonyl | CS(=O)(=O)c1ccc(S(C)(=O)=O)nc1 | CS(=O)(=O)c1c[c]c(S(C)(=O)=O)nc1 + [H] | 5.046 |
| acetamido | CC(=O)Nc1ccc(S(C)(=O)=O)nc1 | CC(=O)Nc1c[c]c(S(C)(=O)=O)nc1 + [H] | 5.016 |
| benzyl | CS(=O)(=O)c1ccc(Cc2ccccc2)cn1 | CS(=O)(=O)c1[c]cc(Cc2ccccc2)cn1 + [H] | 5.011 |
| ethynyl | C#Cc1ccc(S(C)(=O)=O)nc1 | C#Cc1c[c]c(S(C)(=O)=O)nc1 + [H] | 5.029 |
| chloro | CS(=O)(=O)c1ccc(Cl)cn1 | CS(=O)(=O)c1[c]cc(Cl)cn1 + [H] | 5.026 |
| methylthio | CSc1ccc(S(C)(=O)=O)nc1 | CSc1c[c]c(S(C)(=O)=O)nc1 + [H] | 5.011 |
| H | CS(=O)(=O)c1ccccn1 | CS(=O)(=O)c1[c]cccn1 + [H] | 5.024 |
| cyano | CS(=O)(=O)c1ccc(C#N)cn1 | CS(=O)(=O)c1[c]cc(C#N)cn1 + [H] | 5.054 |
| dimethylamino | CN(C)c1ccc(S(C)(=O)=O)nc1 | CN(C)c1c[c]c(S(C)(=O)=O)nc1 + [H] | 4.993 |
| carboxy | CS(=O)(=O)c1ccc(C(=O)O)cn1 | CS(=O)(=O)c1[c]cc(C(=O)O)cn1 + [H] | 5.041 |
| aminomethyl | CS(=O)(=O)c1ccc(CN)cn1 | CS(=O)(=O)c1[c]cc(CN)cn1 + [H] | 5.008 |

| substituent | molecule | product | bond dissociation enthalpy (eV) |
| --- | --- | --- | --- |
| amino | NC(N)CCl | [NH]C(N)CCl + [H] | 4.441 |
| H | NCCCl | [NH]CCCl + [H] | 4.367 |
| 2-hydroxyethyl | NC(CCl)CCO | [NH]C(CCl)CCO + [H] | 4.415 |
| propargyl | C#CCC(N)CCl | C#CCC([NH])CCl + [H] | 4.437 |
| dimethylamino | CN(C)C(N)CCl | CN(C)C([NH])CCl + [H] | 4.390 |
| isopropyl | CC(C)C(N)CCl | CC(C)C([NH])CCl + [H] | 4.392 |
| 4-cyanophenyl | N#Cc1ccc(C(N)CCl)cc1 | N#Cc1ccc(C([NH])CCl)cc1 + [H] | 4.432 |
| methoxymethyl | COCC(N)CCl | COCC([NH])CCl + [H] | 4.440 |
| hydroxy | NC(O)CCl | [NH]C(O)CCl + [H] | 4.462 |
| methyl | CC(N)CCl | CC([NH])CCl + [H] | 4.404 |
| carboxymethyl | NC(CCl)CC(=O)O | [NH]C(CCl)CC(=O)O + [H] | 4.411 |
| allyl | C=CCC(N)CCl | C=CCC([NH])CCl + [H] | 4.399 |

**Proton affinity**

| substituent | molecule | product | proton affinity (eV) |
| --- | --- | --- | --- |
| carboxy | N#Cc1cccc(C(=O)O)n1 | N#Cc1cccc(C(=O)O)[nH+]1 | 8.934 |
| amino | N#Cc1cccc(N)n1 | N#Cc1cccc(N)[nH+]1 | 9.279 |
| isopropyl | CC(C)c1cccc(C#N)n1 | CC(C)c1cccc(C#N)[nH+]1 | 9.321 |
| fluoro | N#Cc1cccc(F)n1 | N#Cc1cccc(F)[nH+]1 | 8.594 |
| methoxy | COc1cccc(C#N)n1 | COc1cccc(C#N)[nH+]1 | 9.102 |
| hydroxy | N#Cc1cccc(O)n1 | N#Cc1cccc(O)[nH+]1 | 8.889 |
| aminomethyl | N#Cc1cccc(CN)n1 | N#Cc1cccc(CN)[nH+]1 | 9.601 |
| hydroxymethyl | N#Cc1cccc(CO)n1 | N#Cc1cccc(CO)[nH+]1 | 9.340 |
| formyl | N#Cc1cccc(C=O)n1 | N#Cc1cccc(C=O)[nH+]1 | 8.865 |
| acetyl | CC(=O)c1cccc(C#N)n1 | CC(=O)c1cccc(C#N)[nH+]1 | 9.050 |
| methylsulfonyl | CS(=O)(=O)c1cccc(C#N)n1 | CS(=O)(=O)c1cccc(C#N)[nH+]1 | 8.783 |
| chloro | N#Cc1cccc(Cl)n1 | N#Cc1cccc(Cl)[nH+]1 | 8.799 |
| ethyl | CCc1cccc(C#N)n1 | CCc1cccc(C#N)[nH+]1 | 9.281 |
| methylthio | CSc1cccc(C#N)n1 | CSc1cccc(C#N)[nH+]1 | 9.162 |
| carbamoyl | N#Cc1cccc(C(N)=O)n1 | N#Cc1cccc(C(N)=O)[nH+]1 | 8.959 |
| methoxycarbonyl | COC(=O)c1cccc(C#N)n1 | COC(=O)c1cccc(C#N)[nH+]1 | 9.203 |
| tert-butyl | CC(C)(C)c1cccc(C#N)n1 | CC(C)(C)c1cccc(C#N)[nH+]1 | 9.398 |
| bromo | N#Cc1cccc(Br)n1 | N#Cc1cccc(Br)[nH+]1 | 8.847 |
| acetoxy | CC(=O)Oc1cccc(C#N)n1 | CC(=O)Oc1cccc(C#N)[nH+]1 | 9.224 |
| nitro | N#Cc1cccc([N+](=O)[O-])n1 | N#Cc1cccc([N+](=O)[O-])[nH+]1 | 8.494 |